## Calculated enthalpies of isomers of C16H27N3O3SSi (gas phase, 298.15 K, machine-learned potential, ±1 kcal/mol)

{"isomer": "C[C@H](O)[Si](C)(C)c1csnc1NC(=O)N[C@H]1COC[C@@H]2CCC[C@@H]21", "delta_h_relative_to_the_lowest_isomer_listed_kcal_per_mol": 0.0}
{"isomer": "C[Si](C)(C)c1cccc(NS(=O)(=O)[C@H]2NC[C@@H]3CCCN[C@@H]3O2)c1", "delta_h_relative_to_the_lowest_isomer_listed_kcal_per_mol": 20.5}
{"isomer": "COC[Si@](C)(CNC(C)=O)c1nc(C)sc1OC/N=C/C1CCC1", "delta_h_relative_to_the_lowest_isomer_listed_kcal_per_mol": 60.3}